# Calculated enthalpies of homolysis (gas phase, 298.15 K, some bonds left out, ±0.5 kcal/mol)

## N#CCC1CCCC1=O

bond,radicals formed,enthalpy of homolysis (kcal/mol)
C-C,[C]#N + [CH2]C1CCCC1=O,121.1
C-C,[CH2]C#N + O=C1[CH]CCC1,75.3
C-H,N#C[CH]C1CCCC1=O + [H] (hydrogen atom),93.1
C-H,N#CC[C]1CCCC1=O + [H] (hydrogen atom),89.5
C-H,N#CCC1[CH]CCC1=O + [H] (hydrogen atom),99.3
C-H,N#CCC1C[CH]CC1=O + [H] (hydrogen atom),98.7
C-H,N#CCC1CC[CH]C1=O + [H] (hydrogen atom),91.4

## CC1CCCC(C#N)O1

bond,radicals formed,enthalpy of homolysis (kcal/mol)
C-C,[CH3] (methyl radical) + N#CC1CCC[CH]O1,90.7
C-C,CC1CCC[CH]O1 + [C]#N,115.3
C-H,[CH2]C1CCCC(C#N)O1 + [H] (hydrogen atom),103.1
C-H,C[C]1CCCC(C#N)O1 + [H] (hydrogen atom),96.2
C-H,CC1[CH]CCC(C#N)O1 + [H] (hydrogen atom),100.7
C-H,CC1C[CH]CC(C#N)O1 + [H] (hydrogen atom),99.6
C-H,CC1CC[CH]C(C#N)O1 + [H] (hydrogen atom),101.2
C-H,CC1CCC[C](C#N)O1 + [H] (hydrogen atom),88.3

## FCC1C=C1

bond,radicals formed,enthalpy of homolysis (kcal/mol)
C-F,[F] (fluorine atom) + [CH2]C1C=C1,108.7
C-C,[CH2]F + [CH]1C=C1,92.7
C-H,F[CH]C1C=C1 + [H] (hydrogen atom),96.9
C-H,FC[C]1C=C1 + [H] (hydrogen atom),99.6
C-H,FCC1[C]=C1 + [H] (hydrogen atom),109.1

## CSBCCN

bond,radicals formed,enthalpy of homolysis (kcal/mol)
C-S,[CH3] (methyl radical) + NCCB[S],70.1
B-S,C[S] + [BH]CCN,108.2
C-B,[BH]SC + [CH2]CN,99.3
C-C,[CH2]BSC + [CH2]N,73.7
C-H,[CH2]SBCCN + [H] (hydrogen atom),95.1
B-H,CS[B]CCN + [H] (hydrogen atom),102.4
C-H,CSB[CH]CN + [H] (hydrogen atom),90.8
C-H,CSBC[CH]N + [H] (hydrogen atom),87.3
N-H,CSBCC[NH] + [H] (hydrogen atom),99.5

## C=CCCC(=O)OC

bond,radicals formed,enthalpy of homolysis (kcal/mol)
C-C,[CH]=C (vinyl radical) + [CH2]CC(=O)OC,100.5
C-C,[CH2]C=C (allyl radical) + [CH2]C(=O)OC,71.5
C-C,[CH2]CC=C + CO[C]=O,94.1
C-O,C=CCC[C]=O + C[O] (methoxy radical),100.3
C-O,C=CCCC([O])=O + [CH3] (methyl radical),87.8
C-H,[CH]=CCCC(=O)OC + [H] (hydrogen atom),111.0
C-H,C=[C]CCC(=O)OC + [H] (hydrogen atom),108.1
C-H,C=C[CH]CC(=O)OC + [H] (hydrogen atom),85.6
C-H,C=CC[CH]C(=O)OC + [H] (hydrogen atom),94.5
C-H,[CH2]OC(=O)CCC=C + [H] (hydrogen atom),99.4

## O=C1CC(O)CCN1S

bond,radicals formed,enthalpy of homolysis (kcal/mol)
C-O,O=C1C[CH]CCN1S + [OH] (hydroxyl radical),95.3
N-S,O=C1CC(O)CC[N]1 + [SH] (sulfanyl radical),68.0
C-H,O=C1[CH]C(O)CCN1S + [H] (hydrogen atom),94.6
C-H,O=C1C[C](O)CCN1S + [H] (hydrogen atom),94.5
O-H,[O]C1CCN(S)C(=O)C1 + [H] (hydrogen atom),106.9
C-H,O=C1CC(O)[CH]CN1S + [H] (hydrogen atom),100.6
C-H,O=C1CC(O)C[CH]N1S + [H] (hydrogen atom),92.1
S-H,O=C1CC(O)CCN1[S] + [H] (hydrogen atom),75.4

## CC(=O)NCC(N)O

bond,radicals formed,enthalpy of homolysis (kcal/mol)
C-C,[CH3] (methyl radical) + NC(O)CN[C]=O,89.8
C-N,C[C]=O (acetyl radical) + [NH]CC(N)O,97.1
C-N,CC([NH])=O + [CH2]C(N)O,99.6
C-C,[CH2]NC(C)=O + N[CH]O,83.7
C-N,CC(=O)NC[CH]O + [NH2] (amino radical),87.2
C-O,CC(=O)NC[CH]N + [OH] (hydroxyl radical),95.0
C-H,[CH2]C(=O)NCC(N)O + [H] (hydrogen atom),98.5
N-H,CC(=O)[N]CC(N)O + [H] (hydrogen atom),108.3
C-H,CC(=O)N[CH]C(N)O + [H] (hydrogen atom),95.6
C-H,CC(=O)NC[C](N)O + [H] (hydrogen atom),92.8
N-H,CC(=O)NCC([NH])O + [H] (hydrogen atom),102.1
O-H,CC(=O)NCC(N)[O] + [H] (hydrogen atom),109.0

## CN1CCC(Cl)CC1

bond,radicals formed,enthalpy of homolysis (kcal/mol)
C-N,[CH3] (methyl radical) + ClC1CC[N]CC1,81.0
C-Cl,CN1CC[CH]CC1 + [Cl] (chlorine atom),86.1
C-H,[CH2]N1CCC(Cl)CC1 + [H] (hydrogen atom),93.0
C-H,CN1[CH]CC(Cl)CC1 + [H] (hydrogen atom),92.0
C-H,CN1C[CH]C(Cl)CC1 + [H] (hydrogen atom),99.5
C-H,CN1CC[C](Cl)CC1 + [H] (hydrogen atom),96.7